A distorted molecule: computed positions (Å) and forces (eV/Å, ±0.009); atoms in the order of the SMILES, hydrogens last

**CCC(=S)CC(=O)O**

Energy above the relaxed shape: 5.254 eV

Positions:
C1 0.578 -0.814 -2.429
C2 -0.125 -0.655 -1.147
C3 0.091 0.702 -0.295
S4 0.816 1.888 -1.007
C5 -0.557 0.830 0.879
C6 0.133 0.112 1.931
O7 1.389 -0.564 1.883
O8 -0.264 0.231 3.239
H9 0.353 -0.029 -3.008
H10 1.454 -0.745 -2.251
H11 0.073 -1.705 -2.748
H12 0.254 -1.446 -0.292
H13 -1.183 -0.618 -1.145
H14 -1.649 0.408 1.251
H15 -0.640 1.855 1.323
H16 0.155 -0.181 4.112

Forces:
C1 -10.533 -2.007 0.416
C2 1.442 0.511 6.061
C3 0.582 -3.305 -6.792
S4 1.587 2.399 -0.897
C5 -5.229 0.446 8.124
C6 10.374 -5.226 5.309
O7 -7.110 3.564 -1.253
O8 -1.597 0.456 0.772
H9 -1.127 2.687 -2.528
H10 11.296 -0.423 1.658
H11 0.966 -0.734 -1.070
H12 -1.136 1.376 -2.279
H13 -1.227 -0.741 -0.468
H14 1.775 0.695 -2.254
H15 0.240 -0.465 -0.773
H16 -0.301 0.765 -4.025